Computed deprotonation enthalpy by substituent (gas phase, 298.15 K, machine-learned potential, ±0.5 kcal/mol):

substituent,molecule,product,deprotonation enthalpy (kcal/mol)
carbamoyl,NC(=O)CC(=O)CC(F)(F)F,NC(=O)CC(=O)[CH-]C(F)(F)F,334.3
methoxy,COCC(=O)CC(F)(F)F,COCC(=O)[CH-]C(F)(F)F,345.6
vinyl,C=CCC(=O)CC(F)(F)F,C=CCC(=O)[CH-]C(F)(F)F,345.8
isopropyl,CC(C)CC(=O)CC(F)(F)F,CC(C)CC(=O)[CH-]C(F)(F)F,347.2
ethyl,CCCC(=O)CC(F)(F)F,CCCC(=O)[CH-]C(F)(F)F,348.3